Computed deprotonation enthalpies of O=CC(O)CO (isolated molecules, 298.15 K, from a machine-learned potential, ±0.4 kcal/mol):

ion formed: atom | deprotonation enthalpy (kcal/mol)
O=C[C-](O)CO: C | 353.1
O=CC([O-])CO: O | 354.5
O=CC(O)C[O-]: O | 355.1